# Isomers of C7H11NO2 (computed, isolated molecules, 298.15 K, machine-learned potential, ±0.5 kcal/mol)

isomer,ΔH relative to the lowest isomer listed (kcal/mol)
C=C[C@@H]1CO[C@@H](C(N)=O)C1,3.0
C=CN1CC[C@@H](O)CC1=O,0.0